**Computed heats of reaction (isolated molecules, 298.15 K, from a machine-learned potential, ±0.9 kcal/mol)**

reaction: type, ΔH (kcal/mol), Gibbs energy of reaction (kcal/mol), log10 K
- CC(C)C1SC1CN + ClCl (chlorine) ⇌ CC(C)C1SC1C(N)Cl + Cl (hydrogen chloride): chlorination of a saturated carbon, -35.4, -34.5, 25.3
- CC(C)C=Cc1cnnnc1Cc1cccc2c(CCF)n[nH]c12 + Br (hydrogen bromide) ⇌ CC(C)CC(Br)c1cnnnc1Cc1cccc2c(CCF)n[nH]c12: addition of hydrogen bromide to the C=C bond, -13.8, -2.7, 2.0
- CC(C)CC(CN)C1CCCC1N(C)CN + C (methane) ⇌ CC(C)CCC1CCCC1N(C)CN + CCN (ethylamine): exchange of groups with methane, 3.5, 0.5, -0.3
- CC(C)CC1CC(C)CCCc2oncc21 + O[N+](=O)[O-] (nitric acid) ⇌ CC(C)CC1CC(C)CCCc2onc([N+](=O)[O-])c21 + O (water): nitration of the aromatic ring with nitric acid, -21.3, -19.4, 14.2